Computed proton affinities (gas phase, 298.15 K, from a machine-learned potential, ±0.7 kcal/mol)

**O=C(Nc1cocc1Cl)c1cnoc1C(=O)OCSC1CCCO1**

ion formed: atom | proton affinity (kcal/mol)
- O=C(OCSC1CCCO1)c1oncc1C(=[OH+])Nc1cocc1Cl: O | 219.0
- O=C(Nc1cocc1Cl)c1cnoc1C(=O)OCSC1CCC[OH+]1: O | 212.2
- O=C(Nc1cocc1Cl)c1c[nH+]oc1C(=O)OCSC1CCCO1: N | 201.2
- O=C(Nc1cocc1Cl)c1cnoc1C(=O)OC[SH+]C1CCCO1: S | 196.3

**O=C(Nc1cocn1)C1CCCOC1**

- O=C(Nc1coc[nH+]1)C1CCCOC1: N | 221.2
- [OH+]=C(Nc1cocn1)C1CCCOC1: O | 217.8

**O=C(Nc1cocn1)NC1CCCC2SCSC12**

- [OH+]=C(Nc1cocn1)NC1CCCC2SCSC12: O | 229.1
- O=C(Nc1coc[nH+]1)NC1CCCC2SCSC12: N | 219.3
- O=C(Nc1cocn1)NC1CCCC2SC[SH+]C12: S | 210.4
- O=C(Nc1cocn1)NC1CCCC2[SH+]CSC12: S | 199.6